Distorted molecules, calculated positions (Å) and forces (eV/Å, ±0.009). Atoms in the order of the SMILES, hydrogens last

CC(=O)Nc1nccc(CCl)n1

Energy above the relaxed shape: 0.393 eV

atom x y z Fx Fy Fz
C1 -2.830 0.324 -1.740 1.603 1.747 1.750
C2 -2.890 0.194 -0.238 -0.083 0.170 0.420
O3 -3.943 0.242 0.366 0.204 -0.079 -0.039
N4 -1.713 0.044 0.530 -0.142 0.099 -2.925
C5 -0.386 -0.045 0.128 -0.286 0.184 1.917
N6 -0.016 0.075 -1.138 -2.016 0.131 -0.134
C7 1.256 0.031 -1.388 2.231 -0.555 1.510
C8 2.191 -0.163 -0.362 1.648 0.167 -1.786
C9 1.705 -0.270 0.908 0.697 -0.262 1.863
C10 2.637 -0.470 2.098 -0.491 0.030 -0.053
Cl11 3.677 0.980 2.328 -0.242 -0.293 0.029
N12 0.416 -0.203 1.224 -0.196 0.001 -1.520
H13 -2.365 -0.498 -2.159 0.891 -1.641 -0.937
H14 -2.227 1.202 -2.003 0.023 -0.277 0.110
H15 -3.778 0.485 -2.107 -2.165 0.062 -0.580
H16 -1.868 -0.039 1.494 -0.168 -0.116 1.326
H17 1.630 0.105 -2.376 -0.152 0.176 -0.998
H18 3.302 -0.206 -0.585 -1.641 0.069 0.385
H19 2.003 -0.623 2.981 0.408 0.233 -0.195
H20 3.312 -1.319 1.981 -0.125 0.153 -0.143

NC(N)CC1CCC1

Energy above the relaxed shape: 3.626 eV

atom x y z Fx Fy Fz
N1 2.764 -1.131 0.307 1.418 -0.307 -1.916
C2 1.362 -1.128 -0.116 -2.369 -1.363 1.045
N3 0.903 -1.731 -1.458 1.197 -2.440 3.196
C4 0.948 0.282 -0.059 -3.299 3.097 1.075
C5 -0.646 0.596 -0.304 3.003 -1.459 7.234
C6 -1.471 -0.076 1.075 -4.810 1.062 -11.796
C7 -2.566 1.154 0.562 2.677 0.605 4.656
C8 -1.306 1.960 0.028 -0.828 -3.983 -0.875
H9 3.181 -2.095 0.295 -0.511 1.356 -0.158
H10 3.347 -0.491 -0.378 -1.504 -1.848 1.735
H11 0.635 -1.634 0.698 2.078 0.540 -1.576
H12 1.323 -2.735 -1.436 -0.995 2.281 -0.422
H13 1.430 -1.211 -2.097 1.002 0.640 -1.672
H14 1.171 0.737 0.960 0.146 -0.535 -1.440
H15 1.263 0.905 -0.854 1.789 0.548 -0.794
H16 -0.840 0.073 -1.156 -1.500 -1.026 -2.355
H17 -1.157 0.031 1.962 2.722 0.833 6.407
H18 -1.959 -0.995 0.749 0.486 -0.340 0.879
H19 -3.300 0.761 -0.153 0.378 0.563 0.317
H20 -2.918 1.646 1.552 -0.504 -0.766 -2.036
H21 -1.514 2.395 -0.859 -0.667 2.183 -2.736
H22 -0.699 2.595 0.617 0.090 0.356 1.236